Acidities (computed, isolated molecules, 298.15 K, ±0.5 kcal/mol):

O=C(CO)CCc1ccccc1:

ion formed	atom	deprotonation enthalpy (kcal/mol)
O=C([CH-]Cc1ccccc1)CO	C	352.9
O=C([CH-]O)CCc1ccccc1	C	356.8
O=C(C[O-])CCc1ccccc1	O	363.5

O=C(CO)COC(F)(F)F:

ion formed	atom	deprotonation enthalpy (kcal/mol)
O=C([CH-]OC(F)(F)F)CO	C	344.9
O=C([CH-]O)COC(F)(F)F	C	349.5
O=C(C[O-])COC(F)(F)F	O	357.3

O=C(CO)CS:

ion formed	atom	deprotonation enthalpy (kcal/mol)
O=C(CO)C[S-]	S	334.5
O=C([CH-]S)CO	C	345.6
O=C([CH-]O)CS	C	351.7
O=C(C[O-])CS	O	359.8

O=C(COO)CC(F)(F)F:

ion formed	atom	deprotonation enthalpy (kcal/mol)
O=C([CH-]C(F)(F)F)COO	C	345.5
O=C(CO[O-])CC(F)(F)F	O	348.9

O=C(COO)Cc1ccccc1:

ion formed	atom	deprotonation enthalpy (kcal/mol)
O=C([CH-]c1ccccc1)COO	C	336.1
O=C(CO[O-])Cc1ccccc1	O	354.7

O=C(CS)CBr:

ion formed	atom	deprotonation enthalpy (kcal/mol)
O=C(C[S-])CBr	S	336.7
O=C([CH-]S)CBr	C	345.9
O=C([CH-]Br)CS	C	347.5